Conformers (calculated, gas phase, atoms numbered as in the SMILES, hydrogens last, from a machine-learned potential, ±0.004 eV):

CC(C)N(N)[C@H](C(C)(C)C)C(C)(C)c1ncc(O)cn1:

conformer,shape,energy above the lowest (eV)
1,C1-C2-N4-N5 -68°; C2-N4-N5-H28 81°; C2-N4-C6-C7 -136°; N4-C6-C7-C8 -179°; N4-C6-C11-C12 -40°,0.000
2,C1-C2-N4-N5 -66°; C2-N4-N5-H28 -94°; C2-N4-C6-C7 -134°; N4-C6-C7-C8 -53°; N4-C6-C11-C12 -41°,0.083
3,C1-C2-N4-N5 -66°; C2-N4-N5-H28 -94°; C2-N4-C6-C7 -135°; N4-C6-C7-C8 -178°; N4-C6-C11-C12 -41°,0.087
4,C1-C2-N4-N5 -65°; C2-N4-N5-H28 -88°; C2-N4-C6-C7 -133°; N4-C6-C7-C8 65°; N4-C6-C11-C12 82°; hydrogen bond N5-H···N20 2.11 Å,0.103
5,C1-C2-N4-N5 -168°; C2-N4-N5-H28 -83°; C2-N4-C6-C7 -86°; N4-C6-C7-C8 35°; N4-C6-C11-C12 -176°,0.121

C[C@]1(NO)CNC[C@H]1F:

conformer,shape,energy above the lowest (eV)
1,C1-C2-N3-O4 65°; C2-N3-O4-H14 -126°,0.000
2,C1-C2-N3-O4 177°; C2-N3-O4-H14 126°,0.089
3,C1-C2-N3-O4 58°; C2-N3-O4-H14 119°,0.090
4,C1-C2-N3-O4 -54°; C2-N3-O4-H14 -126°,0.150
5,C1-C2-N3-O4 -174°; C2-N3-O4-H14 -54°,0.174